A distorted molecule, calculated positions (nm) and forces (kJ/mol/nm, ±9). Atoms in the order of the SMILES, hydrogens last

**Nc1ccc(/N=C/C=C/Cc2ccccc2)cc1**

Energy above the relaxed shape: 364.4 kJ/mol

| atom | x (nm) | y (nm) | z (nm) | Fx (kJ/mol/nm) | Fy (kJ/mol/nm) | Fz (kJ/mol/nm) |
| --- | --- | --- | --- | --- | --- | --- |
| N1 | -0.5862 | 0.0417 | -0.3749 | 5 | 22 | -15 |
| C2 | -0.4602 | 0.0067 | -0.3255 | -17 | -1 | -11 |
| C3 | -0.4019 | -0.1157 | -0.3593 | 12 | -1 | -1 |
| C4 | -0.2791 | -0.1522 | -0.3065 | -16 | 8 | -6 |
| C5 | -0.2128 | -0.0698 | -0.2156 | 27 | -49 | 2 |
| N6 | -0.0888 | -0.1142 | -0.1652 | -33 | 14 | -12 |
| C7 | -0.0580 | -0.0848 | -0.0446 | 19 | 73 | -18 |
| C8 | 0.0695 | -0.1248 | 0.0120 | -11 | 0 | 25 |
| C9 | 0.1037 | -0.0961 | 0.1383 | -734 | -513 | -334 |
| C10 | 0.2337 | -0.1341 | 0.2020 | -2635 | -4463 | -3094 |
| C11 | 0.3078 | -0.0221 | 0.2053 | 1277 | 2602 | 13490 |
| C12 | 0.3264 | 0.0190 | 0.3806 | 319 | 438 | -2487 |
| C13 | 0.3972 | 0.1323 | 0.4199 | -1245 | -1964 | 54 |
| C14 | 0.4544 | 0.2152 | 0.3243 | 352 | 432 | -1838 |
| C15 | 0.4404 | 0.1845 | 0.1892 | 650 | 1118 | 1844 |
| C16 | 0.3695 | 0.0716 | 0.1504 | 1548 | 2023 | -6356 |
| C17 | -0.2703 | 0.0532 | -0.1831 | 9 | 34 | 20 |
| C18 | -0.3922 | 0.0911 | -0.2376 | 3 | 3 | 12 |
| H19 | -0.6092 | -0.0020 | -0.4627 | 1 | 4 | 9 |
| H20 | -0.6026 | 0.1410 | -0.3789 | 7 | -30 | 7 |
| H21 | -0.4530 | -0.1819 | -0.4280 | 1 | 0 | 2 |
| H22 | -0.2331 | -0.2461 | -0.3341 | -2 | -3 | 1 |
| H23 | -0.1264 | -0.0304 | 0.0213 | -6 | 2 | -3 |
| H24 | 0.1361 | -0.1804 | -0.0530 | -23 | -25 | 8 |
| H25 | 0.0344 | -0.0394 | 0.2000 | 75 | 18 | 29 |
| H26 | 0.2924 | -0.1932 | 0.1314 | -552 | -1027 | -319 |
| H27 | 0.2146 | -0.1971 | 0.2891 | 492 | 626 | 257 |
| H28 | 0.2824 | -0.0456 | 0.4555 | -101 | -190 | -102 |
| H29 | 0.4077 | 0.1554 | 0.5250 | -11 | -20 | 82 |
| H30 | 0.5098 | 0.3029 | 0.3545 | 18 | 32 | -40 |
| H31 | 0.4848 | 0.2485 | 0.1143 | -81 | -125 | 7 |
| H32 | 0.3580 | 0.0483 | 0.0453 | 655 | 975 | -1200 |
| H33 | -0.2180 | 0.1215 | -0.1174 | -6 | -11 | -12 |
| H34 | -0.4348 | 0.1873 | -0.2121 | 0 | -2 | -1 |